## Bonds broken and formed, calculated (gas phase, 298.15 K, bond dissociation enthalpies in kcal/mol, machine-learned potential, ±0.6 kcal/mol)

CC(=O)OC(O)C(=O)OCC=O + S -> CC(=O)OS + O=CCOC(=O)CO: ΔH 21.4 kcal/mol
  broken: O-C in CC(=O)OC(O)C(=O)OCC=O 76.2, S-H in S 90.9
  formed: O-S in CC(=O)OS 61.0, C-H in O=CCOC(=O)CO 84.7

CC(=O)OC(O)C(=O)OCO + CCl -> COCOC(=O)C(O)OC(C)=O + Cl: ΔH 5.2 kcal/mol
  broken: O-H in CC(=O)OC(O)C(=O)OCO 107.6, C-Cl in CCl 83.6
  formed: O-C in COCOC(=O)C(O)OC(C)=O 83.0, H-Cl in Cl 103.0